Acidities (calculated, gas phase, 298.15 K, from a machine-learned potential, ±0.5 kcal/mol):

**CSC1CC(C(C)C)OC1=O**

{"ion_formed": "CS[C-]1CC(C(C)C)OC1=O", "atom": "C", "deprotonation_enthalpy_kcal_per_mol": 357.1}

**CSC1CC(C(N)=O)C(=O)O1**

{"ion_formed": "CSC1C[C-](C(N)=O)C(=O)O1", "atom": "C", "deprotonation_enthalpy_kcal_per_mol": 339.0}
{"ion_formed": "CSC1CC(C([NH-])=O)C(=O)O1", "atom": "N", "deprotonation_enthalpy_kcal_per_mol": 350.4}

**CSC1CC(C(N)=O)OC1=O**

{"ion_formed": "CSC1CC(C([NH-])=O)OC1=O", "atom": "N", "deprotonation_enthalpy_kcal_per_mol": 347.6}
{"ion_formed": "CS[C-]1CC(C(N)=O)OC1=O", "atom": "C", "deprotonation_enthalpy_kcal_per_mol": 349.6}
{"ion_formed": "CSC1C[C-](C(N)=O)OC1=O", "atom": "C", "deprotonation_enthalpy_kcal_per_mol": 365.5}